## Bond dissociation enthalpies (calculated, gas phase, 298.15 K, ±0.02 eV)

### CC(=O)C(C)(C)CS

{"bond": "C-C", "radicals_formed": "C[C](C)C(C)=O + [CH2]S", "bond_dissociation_enthalpy_ev": 3.132}
{"bond": "C-S", "radicals_formed": "[CH2]C(C)(C)C(C)=O + [SH] (sulfanyl radical)", "bond_dissociation_enthalpy_ev": 3.281}
{"bond": "C-C", "radicals_formed": "C[C](CS)C(C)=O + [CH3] (methyl radical)", "bond_dissociation_enthalpy_ev": 3.359}
{"bond": "C-C", "radicals_formed": "C[C]=O (acetyl radical) + C[C](C)CS", "bond_dissociation_enthalpy_ev": 3.413}
{"bond": "C-C", "radicals_formed": "[CH3] (methyl radical) + CC(C)([C]=O)CS", "bond_dissociation_enthalpy_ev": 3.643}
{"bond": "S-H", "radicals_formed": "CC(=O)C(C)(C)C[S] + [H] (hydrogen atom)", "bond_dissociation_enthalpy_ev": 3.800}
{"bond": "C-H", "radicals_formed": "CC(=O)C(C)(C)[CH]S + [H] (hydrogen atom)", "bond_dissociation_enthalpy_ev": 4.093}
{"bond": "C-H", "radicals_formed": "[CH2]C(=O)C(C)(C)CS + [H] (hydrogen atom)", "bond_dissociation_enthalpy_ev": 4.183}
{"bond": "C-H", "radicals_formed": "[CH2]C(C)(CS)C(C)=O + [H] (hydrogen atom)", "bond_dissociation_enthalpy_ev": 4.399}

### NC(=O)c1cccnc1-c1ccccc1

{"bond": "C-C", "radicals_formed": "N[C]=O + [c]1cccnc1-c1ccccc1", "bond_dissociation_enthalpy_ev": 4.202}
{"bond": "C-N", "radicals_formed": "[NH2] (amino radical) + O=[C]c1cccnc1-c1ccccc1", "bond_dissociation_enthalpy_ev": 4.254}
{"bond": "C-H", "radicals_formed": "NC(=O)c1cc[c]nc1-c1ccccc1 + [H] (hydrogen atom)", "bond_dissociation_enthalpy_ev": 4.651}
{"bond": "C-C", "radicals_formed": "NC(=O)c1[c]nccc1 + [c]1ccccc1 (phenyl radical)", "bond_dissociation_enthalpy_ev": 4.735}
{"bond": "N-H", "radicals_formed": "[NH]C(=O)c1cccnc1-c1ccccc1 + [H] (hydrogen atom)", "bond_dissociation_enthalpy_ev": 4.828}
{"bond": "C-H", "radicals_formed": "NC(=O)c1cccnc1-c1c[c]ccc1 + [H] (hydrogen atom)", "bond_dissociation_enthalpy_ev": 4.889}
{"bond": "C-H", "radicals_formed": "NC(=O)c1cccnc1-c1cc[c]cc1 + [H] (hydrogen atom)", "bond_dissociation_enthalpy_ev": 4.896}
{"bond": "C-H", "radicals_formed": "NC(=O)c1cccnc1-c1[c]cccc1 + [H] (hydrogen atom)", "bond_dissociation_enthalpy_ev": 4.900}
{"bond": "C-H", "radicals_formed": "NC(=O)c1c[c]cnc1-c1ccccc1 + [H] (hydrogen atom)", "bond_dissociation_enthalpy_ev": 4.933}
{"bond": "C-H", "radicals_formed": "NC(=O)c1[c]ccnc1-c1ccccc1 + [H] (hydrogen atom)", "bond_dissociation_enthalpy_ev": 4.936}